Computed conformers of CC(C)(C)c1cccc2ccc(S(C)(=O)=O)cc12 (gas phase, atoms numbered as in the SMILES, hydrogens last, ±0.004 eV)

| conformer | shape | energy above the lowest (eV) |
| --- | --- | --- |
| 1 | C1-C2-C5-C6 -117°; C11-C12-S13-C14 81° | 0.000 |
| 2 | C1-C2-C5-C6 -119°; C11-C12-S13-C14 -77° | 0.002 |
| 3 | C1-C2-C5-C6 1°; C11-C12-S13-C14 -87° | 0.003 |